Relaxed molecules: calculated positions (Å); atoms in no particular order

C1: at (-1.00, -1.54, 1.02)
H2: at (4.17, -0.77, -0.65)
O3: at (1.43, 0.93, -0.12)
C4: at (-2.68, 0.76, 0.12)
C5: at (-1.20, 0.79, 0.36)
H6: at (3.22, 1.79, -0.69)
C7: at (-1.75, 1.13, -1.00)
H8: at (-0.83, 1.64, 0.93)
C9: at (2.05, -1.21, -0.03)
H10: at (-1.70, 2.16, -1.32)
Br11: at (-0.21, -3.22, 1.32)
C12: at (1.01, -0.35, 0.15)
H13: at (-3.17, -0.20, 0.05)
H14: at (-2.03, -1.53, 1.30)
H15: at (2.02, -2.28, 0.10)
H16: at (-1.60, 0.40, -1.78)
C17: at (-0.39, -0.45, 0.53)
C18: at (2.74, 0.86, -0.46)
C19: at (3.17, -0.43, -0.42)
H20: at (-3.27, 1.54, 0.57)

SMILES: Br/C=C(\c1ccco1)C1CC1

---

C1: at (0.74, 1.21, -0.70)
O2: at (-2.05, 0.18, 1.31)
H3: at (0.80, -0.95, 1.43)
F4: at (3.32, 1.27, -2.06)
O5: at (1.58, -1.01, -0.51)
C6: at (-0.30, 1.13, 0.14)
C7: at (-2.71, -0.96, 1.84)
O8: at (0.05, -0.53, 1.85)
C9: at (1.56, 0.06, -1.08)
H10: at (-0.87, -0.94, 0.06)
C11: at (2.46, 0.25, -2.30)
H12: at (-0.86, 2.03, 0.38)
H13: at (1.00, 2.16, -1.16)
H14: at (3.03, -0.66, -2.53)
C15: at (-0.80, -0.12, 0.80)
F16: at (1.71, 0.59, -3.37)
H17: at (-3.70, -0.63, 2.12)
H18: at (-2.18, -1.34, 2.71)
H19: at (-2.79, -1.74, 1.08)

SMILES: CO[C@H](O)/C=C\C(=O)C(F)F

---

H1: at (-0.35, 3.20, -1.50)
H2: at (1.83, -0.65, -0.35)
H3: at (0.63, 0.18, 1.67)
H4: at (0.85, -2.95, 1.42)
O5: at (-1.03, 0.35, -2.23)
C6: at (-0.53, 0.71, 0.02)
H7: at (-1.94, 2.47, -1.26)
O8: at (-2.32, -0.57, -0.74)
H9: at (0.49, -1.72, -0.73)
C10: at (0.10, -0.34, 0.88)
C11: at (-1.07, 2.88, -0.75)
H12: at (-0.70, -0.93, 1.33)
N13: at (-1.37, 0.11, -1.08)
H14: at (-1.37, 3.75, -0.17)
H15: at (2.20, -1.88, 1.81)
H16: at (2.31, -2.97, 0.43)
C17: at (1.04, -1.25, 0.10)
C18: at (1.64, -2.33, 0.99)
N19: at (-0.41, 1.95, 0.15)

SMILES: CCC/C(=N/C)[N+](=O)[O-]

---

C1: at (0.18, 0.54, 0.37)
O2: at (1.47, 1.11, 0.51)
C3: at (-1.47, 3.13, 2.42)
H4: at (0.20, -3.27, -1.77)
O5: at (-1.25, -0.48, -1.28)
H6: at (1.07, -3.88, -0.37)
H7: at (0.80, -0.95, -2.68)
C8: at (1.56, -1.86, -0.88)
C9: at (0.57, -3.01, -0.77)
H10: at (-0.99, 3.63, 3.25)
H11: at (1.50, 1.54, 1.37)
H12: at (-0.05, 1.14, -1.67)
C13: at (-0.02, 0.20, -1.11)
H14: at (2.46, -2.25, -1.37)
C15: at (1.11, -0.64, -1.67)
H16: at (-2.34, 2.57, 2.76)
H17: at (-1.05, -2.06, -0.32)
O18: at (-0.49, 2.22, 1.89)
H19: at (1.87, -1.57, 0.13)
H20: at (-1.94, 0.11, -0.96)
O21: at (-0.51, -2.75, 0.11)
O22: at (-2.02, 1.56, 0.39)
H23: at (-1.77, 3.84, 1.66)
C24: at (-0.91, 1.49, 0.85)
H25: at (1.97, 0.02, -1.79)
H26: at (0.07, -0.38, 0.95)

SMILES: COC(=O)[C@H](O)[C@H](O)CCCO